Computed reaction thermochemistry (gas phase, 298.15 K, ±0.5 to 1 kcal/mol)

| reaction | heat of reaction (kcal/mol) | ΔG (kcal/mol) | log10 K |
| --- | --- | --- | --- |
| CN(C)C(C)(O)C#N = C=C(C#N)N(C)C + water (O) | 8.8 | -2.7 | 2.0 |
| CN(C)C(C)(O)C#N + chlorine (ClCl) = CN(C)C(O)(C#N)CCl + hydrogen chloride (Cl) | -26.3 | -25.7 | 18.8 |
| CN(C)C(C)(O)C#N + chlorine (ClCl) = CN(CCl)C(C)(O)C#N + hydrogen chloride (Cl) | -33.4 | -32.9 | 24.1 |
| CN(C)C(C)(O)C#N + methane (C) = hydrogen cyanide (C#N) + CN(C)C(C)(C)O | 5.2 | 5.3 | -3.9 |
| CN(C)C(C)(O)C#N + methane (C) = acetonitrile (CC#N) + CC(O)N(C)C | -0.1 | -1.5 | 1.1 |
| CN(C)C(C)(O)C#N + water (O) = CN(C)C(C)(O)C(N)=O | -24.9 | -12.8 | 9.4 |
| CN(C)CC(O)(C#N)c1cccs1 + nitric acid (O[N+](=O)[O-]) = CN(C)CC(O)(C#N)c1ccc([N+](=O)[O-])s1 + water (O) | -26.1 | -24.6 | 18.0 |
| CN(C)CC(O)(C#N)c1cccs1 + methane (C) = CC(O)(C#N)c1cccs1 + trimethylamine (CN(C)C) | 5.4 | 3.6 | -2.6 |
| CN(C)CC(O)(C#N)c1cccs1 + nitric acid (O[N+](=O)[O-]) = CN(C)CC(O)(C#N)c1cc([N+](=O)[O-])cs1 + water (O) | -28.3 | -26.8 | 19.7 |
| CN(C)CC(O)(C#N)c1cccs1 + water (O) = CN(C)CC(O)(C(N)=O)c1cccs1 | -24.6 | -12.8 | 9.4 |
| CN(C)CC(O)(C#N)c1cccs1 + chlorine (ClCl) = CN(C)CC(O)(C#N)c1cc(Cl)cs1 + hydrogen chloride (Cl) | -27.4 | -26.8 | 19.7 |
| CN(C)CC(O)(C#N)c1cccs1 + chlorine (ClCl) = CN(CCl)CC(O)(C#N)c1cccs1 + hydrogen chloride (Cl) | -32.6 | -31.9 | 23.4 |
| CN(C)CC(O)(C#N)c1cccs1 = CN(C)C=C(C#N)c1cccs1 + water (O) | 1.1 | -11.7 | 8.6 |
| CN(C)CC(O)(C#N)c1cccs1 + chlorine (ClCl) = CN(C)C(Cl)C(O)(C#N)c1cccs1 + hydrogen chloride (Cl) | -29.5 | -28.8 | 21.1 |
| COC(=O)C(C)(O)C#N + methane (C) = ethane (CC) + COC(=O)C(O)C#N | 7.6 | 6.4 | -4.7 |
| COC(=O)C(C)(O)C#N + water (O) = CC(O)(C#N)C(=O)O + methanol (CO) | 6.1 | 4.9 | -3.6 |
| COC(=O)C(C)(O)C#N + chlorine (ClCl) = COC(=O)C(O)(C#N)CCl + hydrogen chloride (Cl) | -25.7 | -25.1 | 18.4 |
| COC(=O)C(C)(O)C#N = C=C(C#N)C(=O)OC + water (O) | 9.0 | -2.2 | 1.6 |
| COC(=O)C(C)(O)C#N + water (O) = COC(=O)C(C)(O)C(N)=O | -23.7 | -11.9 | 8.7 |
| COC(=O)C(C)(O)C#N + chlorine (ClCl) = CC(O)(C#N)C(=O)OCCl + hydrogen chloride (Cl) | -26.9 | -26.2 | 19.2 |
| COC(=O)C(C)(O)C#N + methane (C) = CC(O)C#N + methyl acetate (COC(C)=O) | 2.2 | -0.8 | 0.6 |
| COC(=O)CC(O)(C#N)CN = COC(=O)C=C(C#N)CN + water (O) | 13.2 | 1.2 | -0.9 |
| COC(=O)CC(O)(C#N)CN = COC(=O)CC(C#N)=CN + water (O) | 1.6 | -10.1 | 7.4 |
| COC(=O)CC(O)(C#N)CN + water (O) = methanol (CO) + N#CC(O)(CN)CC(=O)O | 5.9 | 4.5 | -3.3 |
| COC(=O)CC(O)(C#N)CN + chlorine (ClCl) = COC(=O)CC(O)(C#N)C(N)Cl + hydrogen chloride (Cl) | -30.4 | -29.7 | 21.8 |
| COC(=O)CC(O)(C#N)CN + methane (C) = methylamine (CN) + COC(=O)CC(C)(O)C#N | 5.9 | 3.8 | -2.8 |
| COC(=O)CC(O)(C#N)CN + water (O) = COC(=O)CC(O)(CN)C(N)=O | -23.2 | -11.6 | 8.5 |
| COC(=O)CC(O)(C#N)CN + methane (C) = CCC(O)(C#N)CN + methyl formate (COC=O) | 8.1 | 5.8 | -4.2 |
| COC(=O)CC(O)(C#N)CN + chlorine (ClCl) = COC(=O)C(Cl)C(O)(C#N)CN + hydrogen chloride (Cl) | -23.7 | -23.1 | 17.0 |
| COCC(C)(O)C#N + methane (C) = acetonitrile (CC#N) + COCC(C)O | 0.6 | -0.7 | 0.5 |
| COCC(C)(O)C#N + water (O) = COCC(C)(O)C(N)=O | -23.5 | -11.6 | 8.5 |
| COCC(C)(O)C#N = C=C(C#N)COC + water (O) | 11.7 | 0.3 | -0.2 |
| COCC(C)(O)C#N + chlorine (ClCl) = CC(O)(C#N)COCCl + hydrogen chloride (Cl) | -31.2 | -30.4 | 22.3 |
| COCC(C)(O)C#N + chlorine (ClCl) = COCC(O)(C#N)CCl + hydrogen chloride (Cl) | -25.1 | -24.7 | 18.1 |
| COCC(C)(O)C#N + methane (C) = CC(O)C#N + CCOC | 7.5 | 5.1 | -3.7 |
| COCC(C)(O)C#N = COC=C(C)C#N + water (O) | 4.9 | -7.3 | 5.4 |
| COCC(O)(C#N)CCC#N = COCC(C#N)=CCC#N + water (O) | 10.9 | -0.8 | 0.6 |
| COCC(O)(C#N)CCC#N + methane (C) = hydrogen cyanide (C#N) + COCC(C)(O)CCC#N | 4.0 | 3.7 | -2.7 |
| COCC(O)(C#N)CCC#N + methane (C) = hydrogen cyanide (C#N) + CCCC(O)(C#N)COC | 9.1 | 8.6 | -6.3 |
| COCC(O)(C#N)CCC#N = COC=C(C#N)CCC#N + water (O) | 4.0 | -7.3 | 5.3 |
| COCC(O)(C#N)CCC#N + water (O) = COCC(O)(CCC#N)C(N)=O | -24.3 | -12.1 | 8.9 |
| COCC(O)(C#N)CCC#N + chlorine (ClCl) = COC(Cl)C(O)(C#N)CCC#N + hydrogen chloride (Cl) | -31.9 | -30.3 | 22.2 |
| COCC(O)(C#N)CCC#N + water (O) = COCC(O)(C#N)CCC(N)=O | -20.5 | -8.4 | 6.1 |
| COCC(O)(C#N)CCC#N + chlorine (ClCl) = COCC(O)(C#N)C(Cl)CC#N + hydrogen chloride (Cl) | -26.4 | -25.5 | 18.7 |
| COCC(O)(C#N)c1ccc(N)cc1 + nitric acid (O[N+](=O)[O-]) = COCC(O)(C#N)c1ccc(N)cc1[N+](=O)[O-] + water (O) | -24.7 | -22.7 | 16.7 |
| COCC(O)(C#N)c1ccc(N)cc1 + water (O) = COCC(O)(C(N)=O)c1ccc(N)cc1 | -23.4 | -11.6 | 8.5 |
| COCC(O)(C#N)c1ccc(N)cc1 + methane (C) = acetonitrile (CC#N) + COCC(O)c1ccc(N)cc1 | 0.1 | -1.4 | 1.0 |
| COCC(O)(C#N)c1ccc(N)cc1 + chlorine (ClCl) = N#CC(O)(COCCl)c1ccc(N)cc1 + hydrogen chloride (Cl) | -30.7 | -29.7 | 21.7 |
| COCC(O)(C#N)c1ccc(N)cc1 + chlorine (ClCl) = COCC(O)(C#N)c1ccc(N)cc1Cl + hydrogen chloride (Cl) | -26.8 | -25.8 | 18.9 |
| COCC(O)(C#N)c1ccc(N)cc1 = COC=C(C#N)c1ccc(N)cc1 + water (O) | 2.2 | -9.4 | 6.9 |
| COCC(O)(C#N)c1ccc(N)cc1 + chlorine (ClCl) = COC(Cl)C(O)(C#N)c1ccc(N)cc1 + hydrogen chloride (Cl) | -31.4 | -30.5 | 22.4 |
| COCC(O)(C#N)c1ccc(N)cc1 + chlorine (ClCl) = COCC(O)(C#N)c1ccc(N)c(Cl)c1 + hydrogen chloride (Cl) | -29.9 | -29.1 | 21.3 |
| COCC(O)C#N + chlorine (ClCl) = COC(Cl)C(O)C#N + hydrogen chloride (Cl) | -31.8 | -31.1 | 22.8 |
| COCC(O)C#N = COCC(=O)C#N + hydrogen ([H][H]) | 22.6 | 13.7 | -10.1 |
| COCC(O)C#N + water (O) = COCC(O)C(N)=O | -24.5 | -12.7 | 9.3 |
| COCC(O)C#N + methane (C) = CC(O)C#N + dimethyl ether (COC) | 5.3 | 3.7 | -2.7 |
| COCC(O)C#N + chlorine (ClCl) = N#CC(O)COCCl + hydrogen chloride (Cl) | -31.1 | -30.3 | 22.2 |
| COCC(O)C#N = COC=CC#N + water (O) | 1.0 | -9.6 | 7.1 |
| COCC(O)C#N + methane (C) = hydrogen cyanide (C#N) + COCC(C)O | 3.3 | 3.1 | -2.3 |
| COCCC(O)(C#N)[Si](C)(C)C + methane (C) = CCC(O)(C#N)[Si](C)(C)C + dimethyl ether (COC) | 9.4 | 7.0 | -5.2 |
| COCCC(O)(C#N)[Si](C)(C)C + chlorine (ClCl) = COC(Cl)CC(O)(C#N)[Si](C)(C)C + hydrogen chloride (Cl) | -31.7 | -31.1 | 22.8 |
| COCCC(O)(C#N)[Si](C)(C)C + water (O) = COCCC(O)(C(N)=O)[Si](C)(C)C | -21.7 | -9.9 | 7.3 |
| COCCC(O)(C#N)[Si](C)(C)C = COCC=C(C#N)[Si](C)(C)C + water (O) | 6.6 | -5.7 | 4.2 |
| COCCC(O)(C#N)[Si](C)(C)C + methane (C) = CC(O)(C#N)[Si](C)(C)C + CCOC | 6.0 | 3.0 | -2.2 |
| COCCC(O)(C#N)[Si](C)(C)C + chlorine (ClCl) = COCC(Cl)C(O)(C#N)[Si](C)(C)C + hydrogen chloride (Cl) | -27.6 | -26.7 | 19.5 |
| COc1ccc(C(O)(C#N)CC(F)F)cc1 + methane (C) = CCC(O)(C#N)c1ccc(OC)cc1 + FCF | 6.0 | 3.9 | -2.8 |
| COc1ccc(C(O)(C#N)CC(F)F)cc1 + chlorine (ClCl) = COc1ccc(C(O)(C#N)CC(F)F)c(Cl)c1 + hydrogen chloride (Cl) | -27.2 | -26.2 | 19.2 |
| COc1ccc(C(O)(C#N)CC(F)F)cc1 + chlorine (ClCl) = N#CC(O)(CC(F)F)c1ccc(OCCl)cc1 + hydrogen chloride (Cl) | -29.7 | -28.8 | 21.1 |
| COc1ccc(C(O)(C#N)CC(F)F)cc1 + chlorine (ClCl) = COc1ccc(C(O)(C#N)CC(F)F)cc1Cl + hydrogen chloride (Cl) | -27.1 | -26.4 | 19.3 |
| COc1ccc(C(O)(C#N)CC(F)F)cc1 + nitric acid (O[N+](=O)[O-]) = COc1ccc(C(O)(C#N)CC(F)F)cc1[N+](=O)[O-] + water (O) | -23.4 | -21.9 | 16.0 |
| COc1ccc(C(O)(C#N)CC(F)F)cc1 + water (O) = COc1ccc(C(O)(CC(F)F)C(N)=O)cc1 | -24.5 | -12.7 | 9.3 |
| COc1ccc(C(O)(C#N)CC(F)F)cc1 + chlorine (ClCl) = COc1ccc(C(O)(C#N)CC(F)(F)Cl)cc1 + hydrogen chloride (Cl) | -27.0 | -26.0 | 19.0 |
| COc1ccc(C(O)(C#N)CC(F)F)cc1 + nitric acid (O[N+](=O)[O-]) = COc1ccc(C(O)(C#N)CC(F)F)c([N+](=O)[O-])c1 + water (O) | -23.3 | -21.2 | 15.5 |
| COc1ccc(C(O)(C#N)CN(C)C)cc1 + chlorine (ClCl) = COc1ccc(C(O)(C#N)CN(C)C)c(Cl)c1 + hydrogen chloride (Cl) | -27.0 | -26.0 | 19.1 |
| COc1ccc(C(O)(C#N)CN(C)C)cc1 = COc1ccc(C(C#N)=CN(C)C)cc1 + water (O) | 1.3 | -11.3 | 8.3 |
| COc1ccc(C(O)(C#N)CN(C)C)cc1 + water (O) = COc1ccc(C(O)(CN(C)C)C(N)=O)cc1 | -23.4 | -11.7 | 8.6 |
| COc1ccc(C(O)(C#N)CN(C)C)cc1 + chlorine (ClCl) = COc1ccc(C(O)(C#N)CN(C)CCl)cc1 + hydrogen chloride (Cl) | -33.0 | -32.3 | 23.7 |
| COc1ccc(C(O)(C#N)CN(C)C)cc1 + chlorine (ClCl) = COc1ccc(C(O)(C#N)CN(C)C)cc1Cl + hydrogen chloride (Cl) | -27.5 | -26.8 | 19.6 |
| COc1ccc(C(O)(C#N)CN(C)C)cc1 + nitric acid (O[N+](=O)[O-]) = COc1ccc(C(O)(C#N)CN(C)C)cc1[N+](=O)[O-] + water (O) | -24.5 | -23.0 | 16.9 |
| COc1ccc(C(O)(C#N)CN(C)C)cc1 + nitric acid (O[N+](=O)[O-]) = COc1ccc(C(O)(C#N)CN(C)C)c([N+](=O)[O-])c1 + water (O) | -25.4 | -23.4 | 17.2 |
| COc1ccc(C(O)(C#N)CN(C)C)cc1 + methane (C) = acetonitrile (CC#N) + COc1ccc(C(O)CN(C)C)cc1 | 0.4 | -1.3 | 1.0 |
| COc1ccc(CC(O)(C#N)C(F)F)cc1 + chlorine (ClCl) = N#CC(O)(Cc1ccc(OCCl)cc1)C(F)F + hydrogen chloride (Cl) | -29.5 | -28.4 | 20.8 |
| COc1ccc(CC(O)(C#N)C(F)F)cc1 + nitric acid (O[N+](=O)[O-]) = COc1ccc(CC(O)(C#N)C(F)F)c([N+](=O)[O-])c1 + water (O) | -27.5 | -25.1 | 18.4 |
| COc1ccc(CC(O)(C#N)C(F)F)cc1 + methane (C) = hydrogen cyanide (C#N) + COc1ccc(CC(C)(O)C(F)F)cc1 | 2.0 | 1.6 | -1.2 |
| COc1ccc(CC(O)(C#N)C(F)F)cc1 + chlorine (ClCl) = COc1ccc(CC(O)(C#N)C(F)(F)Cl)cc1 + hydrogen chloride (Cl) | -27.0 | -26.0 | 19.1 |
| COc1ccc(CC(O)(C#N)C(F)F)cc1 + nitric acid (O[N+](=O)[O-]) = COc1ccc(CC(O)(C#N)C(F)F)cc1[N+](=O)[O-] + water (O) | -23.5 | -22.0 | 16.1 |
| COc1ccc(CC(O)(C#N)C(F)F)cc1 + chlorine (ClCl) = COc1ccc(CC(O)(C#N)C(F)F)c(Cl)c1 + hydrogen chloride (Cl) | -27.7 | -26.6 | 19.5 |
| COc1ccc(CC(O)(C#N)C(F)F)cc1 + methane (C) = CC(F)F + COc1ccc(CC(O)C#N)cc1 | 0.5 | -2.2 | 1.6 |
| COc1ccc(CC(O)(C#N)C(F)F)cc1 + chlorine (ClCl) = COc1ccc(CC(O)(C#N)C(F)F)cc1Cl + hydrogen chloride (Cl) | -27.1 | -26.2 | 19.2 |